Conformers, computed (gas phase, atoms numbered as in the SMILES, hydrogens last, ±0.1 kcal/mol):

C[Si](C)(CF)c1nc(C#Cc2nnc(NN)c(B(O)O)n2)co1:

conformer: shape | ΔE (kcal/mol)
- 1: C1-Si2-C4-F5 52°; C1-Si2-C6-N7 15°; N13-C14-N15-N16 -10°; C14-N15-N16-H33 -42°; C14-C17-B18-O19 -1°; hydrogen bond N15-H···O19 2.10 Å; hydrogen bond O20-H···N21 2.25 Å | 0.00
- 2: C1-Si2-C4-F5 179°; C1-Si2-C6-N7 -110°; N13-C14-N15-N16 9°; C14-N15-N16-H33 -72°; C14-C17-B18-O19 1°; hydrogen bond N15-H···O19 2.10 Å; hydrogen bond O20-H···N21 2.25 Å | 0.06
- 3: C1-Si2-C4-F5 -53°; C1-Si2-C6-N7 -15°; N13-C14-N15-N16 -6°; C14-N15-N16-H33 -47°; C14-C17-B18-O19 0°; hydrogen bond N15-H···O19 2.10 Å; hydrogen bond O20-H···N21 2.25 Å | 0.53
- 4: C1-Si2-C4-F5 178°; C1-Si2-C6-N7 -31°; N13-C14-N15-N16 4°; C14-N15-N16-H33 -90°; C14-C17-B18-O19 -12°; hydrogen bond O20-H···N21 2.30 Å | 5.21
- 5: C1-Si2-C4-F5 66°; C1-Si2-C6-N7 9°; N13-C14-N15-N16 7°; C14-N15-N16-H33 112°; C14-C17-B18-O19 1°; hydrogen bond N15-H···O19 2.05 Å; hydrogen bond O20-H···N21 2.22 Å | 5.54

C[Si](C)(CN)[C@H]1CCCN1:

- 1: C1-Si2-C4-N5 177°; Si2-C4-N5-H19 -179°; C1-Si2-C6-C7 56°; hydrogen bond N10-H···N5 2.29 Å | 0.00
- 2: C1-Si2-C4-N5 175°; Si2-C4-N5-H19 176°; C1-Si2-C6-C7 60° | 0.32
- 3: C1-Si2-C4-N5 -60°; Si2-C4-N5-H19 64°; C1-Si2-C6-C7 169° | 1.57
- 4: C1-Si2-C4-N5 64°; Si2-C4-N5-H19 -176°; C1-Si2-C6-C7 -64° | 1.74
- 5: C1-Si2-C4-N5 -54°; Si2-C4-N5-H19 65°; C1-Si2-C6-C7 175° | 2.10

C[Si](C)(CN)C[Si](C)(C)[C@H]1CCN1C(=O)O:

- 1: C1-Si2-C4-N5 46°; Si2-C4-N5-H25 -178°; C1-Si2-C6-Si7 -74°; Si2-C6-Si7-C8 173°; C6-Si7-C10-C11 -170° | 0.00
- 2: C1-Si2-C4-N5 -174°; Si2-C4-N5-H25 67°; C1-Si2-C6-Si7 82°; Si2-C6-Si7-C8 -49°; C6-Si7-C10-C11 49° | 2.25
- 3: C1-Si2-C4-N5 59°; Si2-C4-N5-H25 -58°; C1-Si2-C6-Si7 38°; Si2-C6-Si7-C8 170°; C6-Si7-C10-C11 -165° | 2.63
- 4: C1-Si2-C4-N5 177°; Si2-C4-N5-H25 -180°; C1-Si2-C6-Si7 -48°; Si2-C6-Si7-C8 82°; C6-Si7-C10-C11 -57° | 2.76
- 5: C1-Si2-C4-N5 -64°; Si2-C4-N5-H25 178°; C1-Si2-C6-Si7 179°; Si2-C6-Si7-C8 -67°; C6-Si7-C10-C11 173° | 2.83

C[Si](C)(CN)N(N)c1ccc(B(O)O)cc1:

- 1: C1-Si2-C4-N5 -166°; Si2-C4-N5-H25 -175°; C1-Si2-N6-N7 -110°; Si2-N6-N7-H27 134°; Si2-N6-C8-C9 -19° | 0.00
- 2: C1-Si2-C4-N5 -72°; Si2-C4-N5-H25 174°; C1-Si2-N6-N7 -1°; Si2-N6-N7-H27 -68°; Si2-N6-C8-C9 -157° | 1.01
- 3: C1-Si2-C4-N5 55°; Si2-C4-N5-H25 171°; C1-Si2-N6-N7 130°; Si2-N6-N7-H27 124°; Si2-N6-C8-C9 174° | 1.59
- 4: C1-Si2-C4-N5 -173°; Si2-C4-N5-H25 64°; C1-Si2-N6-N7 30°; Si2-N6-N7-H27 -49°; Si2-N6-C8-C9 -30° | 2.19
- 5: C1-Si2-C4-N5 61°; Si2-C4-N5-H25 62°; C1-Si2-N6-N7 -1°; Si2-N6-N7-H27 124°; Si2-N6-C8-C9 -4° | 2.73

C[Si](C)(CN)c1c(N)ccc(F)c1C(F)(F)C(F)(F)F:

- 1: C1-Si2-C4-N5 -173°; Si2-C4-N5-H29 -169°; C1-Si2-C6-C7 -148°; C6-C7-N8-H31 -169°; C11-C13-C14-F15 -159°; hydrogen bond N8-H···N5 2.15 Å | 0.00
- 2: C1-Si2-C4-N5 22°; Si2-C4-N5-H29 -178°; C1-Si2-C6-C7 -58°; C6-C7-N8-H31 -31°; C11-C13-C14-F15 -36°; hydrogen bond N8-H···N5 1.91 Å | 0.02
- 3: C1-Si2-C4-N5 -126°; Si2-C4-N5-H29 58°; C1-Si2-C6-C7 -170°; C6-C7-N8-H31 31°; C11-C13-C14-F15 -36°; hydrogen bond N8-H···N5 1.92 Å | 0.16
- 4: C1-Si2-C4-N5 40°; Si2-C4-N5-H29 -58°; C1-Si2-C6-C7 -102°; C6-C7-N8-H31 23°; C11-C13-C14-F15 -81°; hydrogen bond N8-H···N5 1.91 Å | 0.98

C[Si](C)(CN)c1ccc(O)cc1:

- 1: C1-Si2-C4-N5 -172°; Si2-C4-N5-H21 62°; C1-Si2-C6-C7 27°; C8-C9-O10-H25 -180° | 0.00
- 2: C1-Si2-C4-N5 169°; Si2-C4-N5-H21 -177°; C1-Si2-C6-C7 145°; C8-C9-O10-H25 180° | 0.65
- 3: C1-Si2-C4-N5 58°; Si2-C4-N5-H21 178°; C1-Si2-C6-C7 -168°; C8-C9-O10-H25 0° | 0.85
- 4: C1-Si2-C4-N5 -56°; Si2-C4-N5-H21 65°; C1-Si2-C6-C7 -121°; C8-C9-O10-H25 -180° | 1.27
- 5: C1-Si2-C4-N5 -63°; Si2-C4-N5-H21 -52°; C1-Si2-C6-C7 -5°; C8-C9-O10-H25 180° | 1.49